## Calculated reaction energies (isolated molecules, 298.15 K, ±0.5 kcal/mol)

reaction: type | heat of reaction (kcal/mol) | Gibbs energy of reaction (kcal/mol)
C#CCNCCC + ClCl → C#CCNC(Cl)CC + Cl: chlorination of a saturated carbon | -35.8 | -35.0
C#CCNCCC + [H][H] → C=CCNCCC: hydrogenation of the C#C bond to C=C | -40.7 | -31.8
C#CCNCCC + ClCl → C#CCNCC(C)Cl + Cl: chlorination of a saturated carbon | -31.8 | -30.6
C#CCNCCC + C → C#CCNCC + CC: exchange of groups with methane | 2.5 | 1.9
C#CCNCCC + C → C#C + CCCNCC: exchange of groups with methane | 5.9 | 5.9